Reaction enthalpies from bond strengths (computed, isolated molecules, 298.15 K, bond dissociation enthalpies in kcal/mol, machine-learned potential, ±0.5 kcal/mol)

OCc1cccc(S)c1 + hydrogen, [H][H] -> water, O + Cc1cccc(S)c1; broken O-C in OCc1cccc(S)c1 81.5, H-H in hydrogen, [H][H] 104.1; formed O-H in water, O 118.6, C-H in Cc1cccc(S)c1 89.7; ΔH 185.6 - 208.3 = -22.7 kcal/mol